Computed reaction energies (gas phase, 298.15 K, ±3 kJ/mol):

| reaction | ΔH (kJ/mol) | Gibbs energy of reaction (kJ/mol) | log10 K |
| --- | --- | --- | --- |
| CC(=S)c1ccco1 + O[N+](=O)[O-] (nitric acid) -> CC(=S)c1cc([N+](=O)[O-])co1 + O (water) | -106.4 | -101.2 | 17.7 |
| CC(=S)c1ccco1 + ClCl (chlorine) -> CC(=S)c1cc(Cl)co1 + Cl (hydrogen chloride) | -106.4 | -104.9 | 18.4 |
| CC(C)(C)C(=S)CCN + C (methane) -> CC(C)(C)C=S + CCCN | 27.6 | 14.8 | -2.6 |
| CC(C)(C)C(=S)CCN + ClCl (chlorine) -> CC(C)(C)C(=S)CC(N)Cl + Cl (hydrogen chloride) | -146.5 | -143.7 | 25.2 |
| CC(C)(C)CC(N)=S + ClCl (chlorine) -> CC(C)(CCl)CC(N)=S + Cl (hydrogen chloride) | -130.1 | -125.6 | 22.0 |
| CC(C)(C)CC(N)=S + ClCl (chlorine) -> CC(C)(C)C(Cl)C(N)=S + Cl (hydrogen chloride) | -123.1 | -119.0 | 20.8 |